# Proton affinities of C=CCO[SiH2]c1cccs1, computed (gas phase, 298.15 K, ±2 kJ/mol)

{"ion_formed": "C=CC[OH+][SiH2]c1cccs1", "atom": "O", "proton_affinity_kj_per_mol": 832}